# Geometry and vibrations (calculated, isolated molecules, Å, at the energy minimum)

## NC[P@H]Cc1ccc(C(F)(F)F)cc1, C9H11F3NP

Harmonic vibrations (cm^-1): 11, 34, 52, 65, 120, 137, 179, 208, 245, 261, 318, 339, 382, 408, 418, 420, 512, 584, 589, 613, 643, 648, 695, 722, 750, 764, 812, 846, 850, 864, 882, 912, 969, 979, 996, 1039, 1076, 1090, 1113, 1150, 1160, 1173, 1203, 1206, 1215, 1256, 1286, 1337, 1350, 1358, 1368, 1449, 1468, 1488, 1558, 1627, 1653, 1667, 2372, 2996, 3059, 3074, 3128, 3180, 3187, 3208, 3210, 3490, 3576
Zero-point energy: 118.7 kcal/mol
Entropy at 298.15 K (vibrations below 60 cm^-1 counted as 60): 494.7 J/(mol K)
Rotational constants (GHz): 1.413, 0.264, 0.247

25
NC[P@H]Cc1ccc(C(F)(F)F)cc1
P -2.491 0.865 1.122
C 3.933 -0.399 -0.032
H -0.433 -0.576 -1.613
F 4.263 0.291 -1.130
C -0.309 -0.710 0.520
C 0.552 -0.701 1.618
N -2.775 0.935 -1.647
C -1.794 -0.807 0.706
F 4.475 -1.620 -0.167
H -2.800 2.689 -0.390
H -3.858 0.524 0.962
H -2.661 1.462 -2.504
C 1.606 -0.469 -0.941
H -1.242 1.917 -0.631
H 2.018 -0.375 -1.935
C -2.307 1.717 -0.505
H -3.764 0.742 -1.553
H 0.142 -0.785 2.616
C 0.233 -0.585 -0.760
F 4.550 0.182 1.004
H -2.031 -1.464 1.543
C 2.449 -0.469 0.164
H 2.583 -0.582 2.302
H -2.264 -1.197 -0.194
C 1.924 -0.585 1.446

## CC/C(O)=C/C(F)(F)F, C5H7F3O

Harmonic vibrations (cm^-1): 23, 63, 114, 192, 231, 275, 340, 346, 423, 518, 551, 553, 597, 682, 716, 779, 804, 866, 896, 1006, 1091, 1103, 1123, 1176, 1195, 1282, 1292, 1349, 1402, 1413, 1448, 1488, 1507, 1519, 1739, 3050, 3056, 3111, 3128, 3141, 3227, 3815
Zero-point energy: 75.2 kcal/mol
Entropy at 298.15 K (vibrations below 60 cm^-1 counted as 60): 397.7 J/(mol K)
Rotational constants (GHz): 3.287, 0.862, 0.815

16
CC/C(O)=C/C(F)(F)F
F -2.485 1.986 1.410
O 0.890 1.195 -0.601
H 2.032 -0.483 0.953
H 0.609 -2.080 -1.239
H 2.162 -2.494 -0.511
H -1.422 -0.448 1.178
C -1.030 0.355 0.575
C 1.129 -0.875 0.483
F -3.068 0.981 -0.390
F -1.485 2.442 -0.445
C 0.244 0.285 0.158
C 1.500 -1.669 -0.767
H 0.626 -1.512 1.207
H 0.296 1.922 -0.812
C -2.006 1.430 0.290
H 2.008 -1.034 -1.490

## CC/C(O)=C\C(F)(F)F, C5H7F3O

Harmonic vibrations (cm^-1): 40, 71, 140, 170, 222, 239, 337, 386, 425, 454, 485, 559, 588, 640, 709, 784, 800, 824, 912, 1013, 1089, 1107, 1152, 1159, 1225, 1264, 1292, 1347, 1362, 1414, 1457, 1499, 1509, 1521, 1730, 3052, 3068, 3128, 3134, 3148, 3199, 3820
Zero-point energy: 75.0 kcal/mol
Entropy at 298.15 K (vibrations below 60 cm^-1 counted as 60): 397.9 J/(mol K)
Rotational constants (GHz): 2.594, 1.078, 0.921

16
CC/C(O)=C\C(F)(F)F
H -1.979 -0.796 -0.149
F 3.188 -0.740 0.459
C -1.129 -0.237 0.243
C -0.101 -0.186 -0.838
F 1.516 -1.959 1.054
C 1.856 -0.743 0.590
H 1.886 -0.338 -1.549
H -2.371 1.106 1.396
F 1.557 0.121 1.575
O -0.661 0.144 -2.029
C -1.574 1.165 0.658
H 0.024 0.211 -2.699
C 1.213 -0.402 -0.705
H -0.740 -0.782 1.098
H -0.742 1.713 1.096
H -1.943 1.722 -0.200